# Bonds broken and formed, computed (isolated molecules, 298.15 K, bond dissociation enthalpies in kcal/mol, ±0.5 kcal/mol)

Cc1cncc(C=O)c1 + OO → O=Cc1cncc(CO)c1 + O: ΔH -59.3 kcal/mol
  broken: C-H in Cc1cncc(C=O)c1 90.4, O-O in OO 50.1
  formed: C-O in O=Cc1cncc(CO)c1 81.2, H-O in O 118.6